Distorted molecules: calculated positions (Å), relaxed positions (Å), forces (eV/Å, ±0.009) and work on the way back, half of force times distance (eV); atoms in the order of the SMILES, hydrogens last

CC(=O)O[C@@H]1CC[C@@H](N)CC1

26
positions, relaxed positions, forces, work
C 1.319 3.673 -1.940 1.299 3.529 -1.947 -8.354 -24.679 -7.924 1.888
C 0.966 2.720 -0.702 0.838 2.706 -0.782 -2.023 -1.568 -7.497 0.440
O 1.008 3.001 0.397 0.902 3.039 0.374 0.547 1.046 5.406 -0.071
O 0.367 1.492 -1.229 0.333 1.530 -1.197 1.187 1.919 -0.226 0.013
C -0.107 0.534 -0.282 -0.133 0.634 -0.167 0.989 6.176 3.018 0.469
C 0.994 -0.234 0.244 1.033 -0.128 0.435 2.704 1.811 6.329 0.753
C 0.505 -1.192 1.375 0.525 -1.162 1.436 2.362 -2.471 -0.392 -0.025
C -0.573 -2.274 0.867 -0.466 -2.117 0.787 10.002 5.186 -5.918 1.179
N -0.950 -3.030 1.833 -0.977 -3.044 1.793 -5.452 -6.856 2.766 0.066
C -1.376 -1.393 0.161 -1.624 -1.334 0.186 -11.196 2.180 0.771 1.462
C -1.069 -0.300 -0.825 -1.131 -0.299 -0.820 -2.458 -2.574 -4.407 0.064
H 0.522 3.623 -2.629 0.467 3.699 -2.628 -1.020 0.869 -0.343 0.061
H 2.086 2.954 -2.498 2.068 2.988 -2.494 -1.088 1.766 1.022 0.042
H 1.679 4.314 -1.639 1.689 4.475 -1.589 10.589 20.501 8.638 1.919
H -0.570 1.219 0.575 -0.618 1.231 0.607 0.781 -1.654 -1.260 -0.049
H 1.748 0.556 0.948 1.716 0.570 0.916 -1.993 -1.976 -2.236 0.054
H 1.659 -0.628 -0.451 1.574 -0.624 -0.376 0.737 -1.049 -1.409 -0.086
H 0.169 -0.698 2.238 0.024 -0.667 2.271 -1.331 1.249 0.751 0.128
H 1.390 -1.701 1.884 1.365 -1.722 1.853 -0.615 0.144 -1.162 0.024
H 0.083 -2.642 -0.109 0.053 -2.634 -0.035 -0.935 -0.710 1.961 0.084
H -1.666 -3.785 1.419 -1.620 -3.702 1.370 1.233 2.158 1.291 0.086
H -0.253 -3.686 2.109 -0.220 -3.588 2.186 0.981 0.049 0.528 0.039
H -2.193 -0.878 1.036 -2.161 -0.844 1.003 2.368 -0.701 -1.741 0.055
H -2.270 -1.946 -0.271 -2.327 -2.017 -0.296 0.969 0.019 -0.216 -0.026
H -2.041 0.284 -1.256 -1.964 0.277 -1.223 2.238 -1.683 1.203 0.112
H -0.523 -0.822 -1.725 -0.642 -0.796 -1.663 -1.223 0.849 1.046 0.116

Sum of the work: 8.798 eV. Energy above the relaxed shape: 8.144 eV

C=C(/C=C/C1CC1)c1ccc(N)cc1

29
positions, relaxed positions, forces, work
C -1.810 -2.646 -0.141 -1.823 -2.633 -0.173 -1.016 -0.887 -0.589 0.010
C -1.055 -1.560 0.073 -1.052 -1.562 0.084 -0.215 0.060 1.205 0.006
C -0.936 -1.045 1.459 -0.929 -1.060 1.454 -0.918 -2.301 -1.766 0.018
C -0.421 0.092 1.787 -0.373 0.105 1.811 1.978 3.256 0.723 0.077
C -0.310 0.591 3.166 -0.296 0.592 3.195 -0.644 -0.785 1.667 0.019
C -0.437 2.090 3.441 -0.435 2.074 3.453 0.236 -1.312 0.893 0.016
C 0.891 1.405 3.604 0.899 1.416 3.613 -0.476 -0.002 -0.476 -0.004
C -0.365 -0.857 -1.008 -0.340 -0.873 -1.020 0.801 -0.219 -0.702 0.016
C -0.995 -0.494 -2.189 -1.023 -0.472 -2.168 -1.670 -0.433 1.598 0.035
C -0.338 0.091 -3.212 -0.363 0.139 -3.226 -0.356 1.705 -2.797 0.065
C 1.003 0.405 -3.205 1.013 0.362 -3.166 1.323 -2.004 2.830 0.105
N 1.701 0.999 -4.203 1.672 1.031 -4.202 -1.216 0.806 -2.282 0.029
C 1.715 -0.049 -2.037 1.705 -0.037 -2.022 -1.657 0.633 -0.884 0.005
C 1.019 -0.638 -0.995 1.037 -0.639 -0.967 1.079 -0.339 1.175 0.026
H -2.402 -3.163 0.662 -2.365 -3.129 0.622 0.827 0.681 -0.790 0.043
H -1.948 -3.025 -1.176 -1.916 -3.030 -1.173 0.167 0.203 0.905 0.004
H -1.347 -1.688 2.208 -1.361 -1.691 2.224 -0.243 -0.279 0.456 0.006
H 0.057 0.771 1.051 0.046 0.754 1.049 -0.522 -0.585 0.221 0.008
H -0.725 -0.116 3.966 -0.711 -0.066 3.946 0.533 1.189 -1.243 0.046
H -0.572 2.697 2.593 -0.586 2.706 2.590 -0.205 0.712 -0.794 0.006
H -0.964 2.366 4.345 -0.966 2.377 4.342 0.030 0.107 -0.183 0.001
H 1.651 1.581 2.867 1.650 1.606 2.861 0.140 0.107 -0.165 0.002
H 1.251 1.266 4.599 1.278 1.271 4.613 0.151 -0.144 0.391 0.004
H -2.083 -0.582 -2.237 -2.091 -0.630 -2.226 0.351 -0.166 -0.133 0.002
H -0.925 0.435 -4.080 -0.919 0.455 -4.100 0.250 -0.305 0.379 -0.006
H 1.231 0.930 -5.124 1.228 0.935 -5.100 0.739 0.203 0.968 0.011
H 2.674 0.809 -4.248 2.655 0.825 -4.261 0.500 -0.164 0.011 -0.006
H 2.756 0.146 -1.955 2.774 0.127 -1.961 0.721 -0.022 0.067 0.006
H 1.626 -0.967 -0.119 1.593 -0.948 -0.093 -0.685 0.286 -0.685 0.005

Sum of the work: 0.557 eV. Energy above the relaxed shape: 0.557 eV

C=C(C)/C=C(\C)C#CC

21
positions, relaxed positions, forces, work
C -1.822 -0.106 -2.320 -1.697 -0.129 -2.308 2.001 -2.397 2.703 0.169
C -1.262 -0.940 -1.390 -1.269 -0.977 -1.364 -1.677 1.378 -2.149 -0.048
C -1.427 -2.392 -1.386 -1.481 -2.461 -1.483 0.955 -0.218 -8.565 0.397
C -0.702 -0.438 -0.209 -0.618 -0.535 -0.123 2.521 -2.247 6.383 0.489
C 0.441 0.280 0.130 0.335 0.410 0.014 -3.896 0.773 -5.337 0.566
C 0.963 1.170 -1.018 0.959 1.186 -1.111 1.328 0.805 0.025 0.003
C 0.827 0.655 1.387 0.831 0.712 1.323 -9.467 -8.536 -23.467 0.489
C 1.196 0.963 2.304 1.277 1.014 2.406 12.178 9.402 28.652 2.194
C 1.800 1.362 3.722 1.796 1.367 3.724 -1.007 -4.854 -2.977 -0.013
H -1.696 0.884 -2.105 -1.593 0.940 -2.198 -0.008 2.569 -0.078 0.075
H -2.270 -0.478 -3.160 -2.189 -0.496 -3.199 -1.192 -0.646 -1.950 -0.004
H -2.025 -2.776 -0.712 -2.065 -2.830 -0.638 -2.688 -1.816 3.625 0.237
H -2.000 -2.677 -2.556 -2.007 -2.712 -2.401 1.310 0.735 3.362 0.243
H -0.513 -2.951 -1.570 -0.528 -2.990 -1.468 0.253 0.035 0.735 0.035
H -0.978 -1.213 0.738 -0.920 -1.062 0.776 0.295 2.225 -2.168 0.135
H 0.494 2.235 -1.151 0.576 2.208 -1.133 1.232 -1.815 0.958 0.084
H 0.943 0.784 -2.024 0.756 0.723 -2.073 -0.999 -0.838 -0.233 0.125
H 2.065 1.098 -0.894 2.036 1.250 -0.959 -0.374 1.358 0.251 0.100
H 2.841 1.255 3.868 2.883 1.300 3.742 1.432 -0.317 -1.024 0.087
H 1.638 2.321 3.925 1.514 2.385 3.987 -1.470 3.712 1.136 0.245
H 1.458 0.607 4.434 1.402 0.697 4.486 -0.726 0.689 0.116 0.054

Sum of the work: 5.663 eV. Energy above the relaxed shape: 5.470 eV

C=CCOC(=O)/C=C\c1ccccc1

26
positions, relaxed positions, forces, work
C 0.304 0.491 -2.453 0.304 0.491 -2.453 0.021 0.001 -0.005 0.000
C -0.998 0.721 -2.600 -0.998 0.721 -2.600 -0.012 0.020 -0.028 0.000
C -2.066 0.276 -1.661 -2.066 0.276 -1.661 -0.033 -0.004 0.015 0.000
O -1.479 -0.528 -0.637 -1.479 -0.528 -0.637 0.005 -0.003 -0.015 0.000
C -2.303 -0.882 0.358 -2.303 -0.882 0.358 -0.026 0.017 0.011 0.000
O -3.479 -0.606 0.387 -3.479 -0.606 0.387 0.025 -0.011 -0.006 0.000
C -1.630 -1.691 1.401 -1.630 -1.691 1.401 -0.049 -0.040 0.010 0.000
C -0.360 -1.584 1.812 -0.360 -1.584 1.812 -0.137 0.088 0.034 0.000
C 0.638 -0.582 1.399 0.638 -0.582 1.399 1.110 -1.228 -0.118 0.000
C 0.320 0.777 1.336 0.320 0.777 1.336 0.300 -0.155 -0.069 0.000
C 1.276 1.708 0.955 1.276 1.708 0.955 0.008 0.006 0.010 0.000
C 2.565 1.294 0.633 2.565 1.294 0.633 -0.158 -0.268 0.065 0.000
C 2.896 -0.055 0.707 2.896 -0.055 0.707 -0.449 -1.602 0.348 0.000
C 1.963 -1.069 1.107 1.942 -0.985 1.102 -1.650 6.862 -0.448 0.307
H 0.689 -0.059 -1.607 0.689 -0.059 -1.607 0.003 -0.007 0.007 0.000
H 1.010 0.858 -3.183 1.010 0.858 -3.183 -0.004 -0.002 0.007 0.000
H -1.358 1.282 -3.455 -1.358 1.282 -3.455 0.002 -0.007 0.011 0.000
H -2.571 1.130 -1.204 -2.571 1.130 -1.204 0.005 -0.002 0.000 0.000
H -2.832 -0.305 -2.178 -2.832 -0.305 -2.178 0.008 0.004 0.001 0.000
H -2.282 -2.420 1.863 -2.282 -2.420 1.863 0.008 -0.005 -0.011 0.000
H -0.024 -2.299 2.555 -0.024 -2.299 2.555 -0.006 0.004 -0.001 0.000
H -0.679 1.102 1.596 -0.679 1.102 1.596 -0.008 -0.051 0.008 0.000
H 1.017 2.756 0.911 1.017 2.756 0.911 -0.007 0.013 -0.002 0.000
H 3.308 2.019 0.331 3.308 2.019 0.331 0.009 -0.053 0.009 0.000
H 3.897 -0.382 0.465 3.897 -0.382 0.465 0.111 0.125 -0.052 0.000
H 2.202 -2.033 1.164 2.202 -2.033 1.164 0.921 -3.705 0.219 0.000

Sum of the work: 0.307 eV. Energy above the relaxed shape: 0.296 eV

C[S@](=O)[C@H]1CN1

13
positions, relaxed positions, forces, work
C -1.158 0.272 -1.422 -1.178 0.288 -1.476 -0.858 2.542 -1.030 0.057
S -1.311 -0.368 0.171 -1.277 -0.382 0.185 0.093 -0.042 2.322 0.018
O -1.477 0.733 1.187 -1.441 0.764 1.116 -0.047 -0.476 -0.980 0.027
C 0.413 -0.807 0.340 0.460 -0.837 0.314 2.050 -2.004 -0.646 0.087
C 1.469 0.208 0.582 1.415 0.244 0.620 -4.241 0.105 2.264 0.159
N 1.012 -0.746 1.688 1.024 -0.735 1.651 2.892 -1.940 -4.137 0.083
H -0.446 1.108 -1.433 -0.461 1.105 -1.480 0.014 -0.342 0.023 0.000
H -0.876 -0.493 -2.101 -0.876 -0.505 -2.158 0.291 -0.747 -0.559 0.020
H -2.134 0.712 -1.739 -2.169 0.647 -1.740 0.581 -0.556 0.296 0.008
H 0.734 -1.697 -0.268 0.732 -1.710 -0.264 -0.693 0.746 0.685 -0.003
H 2.448 0.120 0.304 2.433 0.161 0.272 2.050 -0.254 -0.811 -0.008
H 0.970 1.157 0.711 1.006 1.240 0.715 0.680 0.566 -0.092 0.036
H 0.353 -0.354 2.227 0.334 -0.282 2.248 -2.810 2.404 2.664 0.141

Sum of the work: 0.625 eV. Energy above the relaxed shape: 0.605 eV